Geometry and vibrations, computed (gas phase, Å, at the energy minimum)

CC(C)c1ccncn1, C7H10N2

Harmonic vibrations (cm^-1): 42, 122, 210, 228, 267, 299, 306, 374, 461, 576, 593, 681, 788, 808, 855, 918, 937, 980, 983, 1007, 1021, 1086, 1101, 1137, 1182, 1188, 1218, 1256, 1331, 1349, 1392, 1399, 1416, 1424, 1493, 1500, 1504, 1508, 1525, 1601, 1630, 3039, 3040, 3046, 3115, 3117, 3126, 3130, 3175, 3187, 3205
Zero-point energy: 4.394 eV
Entropy at 298.15 K (vibrations below 60 cm^-1 counted as 60): 375.7 J/(mol K)
Rotational constants (GHz): 3.559, 1.136, 1.055

19
CC(C)c1ccncn1 C7H10N2
H 0.8378 -0.8846 2.0613
H 2.9449 -0.2347 -1.6732
C -0.8033 -0.3331 0.7781
C 1.9988 0.2517 -1.4749
C -0.0841 -0.3084 2.1248
C 0.0630 0.2906 -0.2835
H -1.7147 0.2644 0.8511
C -0.3179 1.4318 -0.9816
N 1.7303 1.3374 -2.2000
H -1.2621 1.9187 -0.7855
H 0.3195 2.8036 -2.5156
H -0.7151 -0.7438 2.8988
N 1.2364 -0.3033 -0.5360
H -1.8108 -2.2097 1.1467
H -1.7051 -1.7861 -0.5658
C -1.1738 -1.7612 0.3852
H -0.2712 -2.3622 0.2878
H 0.1690 0.7093 2.4204
C 0.5584 1.9196 -1.9382

CC(C)c1nccc(-c2ccco2)n1, C11H12N2O

Harmonic vibrations (cm^-1): 22, 58, 93, 99, 127, 205, 226, 249, 260, 310, 311, 351, 449, 463, 493, 606, 613, 631, 692, 723, 759, 823, 824, 840, 866, 896, 899, 916, 937, 946, 979, 1005, 1007, 1026, 1075, 1100, 1124, 1138, 1155, 1195, 1196, 1213, 1259, 1264, 1324, 1358, 1384, 1397, 1402, 1416, 1447, 1481, 1494, 1498, 1508, 1523, 1529, 1590, 1618, 1653, 3036, 3037, 3079, 3114, 3116, 3119, 3125, 3176, 3229, 3263, 3280, 3292
Zero-point energy: 5.760 eV
Entropy at 298.15 K (vibrations below 60 cm^-1 counted as 60): 461.9 J/(mol K)
Rotational constants (GHz): 1.353, 0.429, 0.350

26
CC(C)c1nccc(-c2ccco2)n1 C11H12N2O
C -0.0654 -0.2199 -2.3291
C 2.3166 0.6729 0.9913
C -4.0014 -1.0098 0.0314
O -2.7646 -0.8544 -1.8217
C 1.2714 0.1087 -2.4563
H 1.7428 0.1436 -3.4302
H 3.3124 0.8943 0.6089
H -4.7508 -1.3749 -2.0426
C -3.9961 -1.1239 -1.3207
H 2.7923 -1.4053 1.4191
H 2.4030 2.1412 2.5734
H -0.6832 -0.4514 -3.1819
N 0.1865 0.0520 0.0263
H 0.7620 1.6935 2.0859
H 1.3907 -0.7779 2.2929
H 1.7273 2.7644 1.0651
H -4.8448 -1.1680 0.6791
C 2.3867 -0.5309 1.9273
C -1.9652 -0.5608 -0.7567
C 1.7686 1.8960 1.7220
N 2.0523 0.3980 -1.4115
C -0.5774 -0.2346 -1.0328
H -2.2794 -0.4597 1.3855
C 1.4656 0.3542 -0.2095
H 3.0240 -0.3059 2.7821
C -2.6739 -0.6416 0.4027

CC(C)c1nccc(CC#N)n1, C9H11N3

Harmonic vibrations (cm^-1): 22, 36, 112, 121, 184, 192, 227, 254, 274, 296, 348, 353, 434, 445, 502, 614, 623, 643, 760, 825, 847, 863, 930, 938, 959, 980, 988, 1007, 1010, 1075, 1137, 1139, 1199, 1208, 1232, 1275, 1300, 1332, 1353, 1357, 1398, 1415, 1451, 1459, 1479, 1494, 1499, 1509, 1524, 1617, 1623, 2304, 3038, 3039, 3072, 3077, 3114, 3115, 3117, 3123, 3128, 3177, 3217
Zero-point energy: 5.107 eV
Entropy at 298.15 K (vibrations below 60 cm^-1 counted as 60): 444.4 J/(mol K)
Rotational constants (GHz): 2.522, 0.474, 0.437

23
CC(C)c1nccc(CC#N)n1 C9H11N3
H -0.6988 2.2168 0.4858
N 0.0875 -0.0421 0.9357
C 0.7251 -2.1462 0.0224
C -2.0037 1.7689 -1.1646
N 1.5643 -4.1641 2.7976
C 0.7401 -1.6958 2.5349
C 0.3691 2.5792 -1.3463
H -2.7229 1.2085 -0.5676
H 0.6043 -2.2152 -2.1271
C -0.6248 1.7782 -0.5089
H 1.4677 -1.0168 2.9783
H -1.9450 1.3110 -2.1509
H 1.0687 -3.1613 0.1528
H -2.3725 2.7878 -1.2759
C 0.4657 -1.6166 -1.2358
H -0.1912 -1.5629 3.0849
C 0.5152 -1.2983 1.0956
C -0.1333 0.3693 -0.3149
N 0.0400 -0.3712 -1.4186
H 0.0153 3.6022 -1.4691
H 0.4764 2.1282 -2.3319
H 1.3505 2.6116 -0.8740
C 1.2020 -3.0714 2.6977

CC(C)c1ncccn1, C7H10N2

Harmonic vibrations (cm^-1): 28, 118, 213, 228, 267, 286, 309, 402, 480, 550, 605, 641, 787, 816, 833, 920, 938, 980, 1004, 1008, 1008, 1070, 1095, 1129, 1138, 1196, 1204, 1262, 1315, 1358, 1382, 1398, 1414, 1464, 1474, 1494, 1499, 1508, 1525, 1611, 1624, 3037, 3038, 3078, 3114, 3116, 3122, 3127, 3171, 3175, 3221
Zero-point energy: 4.388 eV
Entropy at 298.15 K (vibrations below 60 cm^-1 counted as 60): 375.7 J/(mol K)
Rotational constants (GHz): 3.502, 1.172, 1.080

19
CC(C)c1ncccn1 C7H10N2
C 1.5135 0.8364 -1.4403
H -0.7682 -0.8272 3.8104
H 1.6765 1.1437 -2.4728
N 0.3979 -0.9371 0.6612
H -0.3483 -0.2054 -3.1731
H -0.5310 1.4990 -1.3530
N -0.9901 0.9722 0.9779
H 1.8919 1.6214 -0.7862
C -0.4952 -0.5044 -2.1357
C -0.6065 -0.5371 2.7838
H 0.6771 -2.1912 2.2658
H 0.0392 -1.4379 -1.9645
C 0.1893 -1.2852 1.9287
C 0.0291 0.5779 -1.1955
H -1.8170 1.2449 2.8420
C -1.1814 0.6021 2.2462
H -1.5586 -0.6836 -1.9792
H 2.0861 -0.0712 -1.2541
C -0.2043 0.1824 0.2381

CCc1ccnc(B(O)O)n1, C6H9BN2O2

Harmonic vibrations (cm^-1): 39, 70, 120, 130, 148, 220, 286, 315, 355, 402, 459, 528, 574, 583, 638, 681, 718, 733, 795, 825, 861, 876, 1000, 1009, 1011, 1046, 1078, 1085, 1094, 1121, 1204, 1230, 1265, 1294, 1350, 1376, 1411, 1450, 1483, 1491, 1506, 1508, 1517, 1603, 1622, 3044, 3057, 3102, 3125, 3134, 3177, 3206, 3810, 3814
Zero-point energy: 4.313 eV
Entropy at 298.15 K (vibrations below 60 cm^-1 counted as 60): 421.8 J/(mol K)
Rotational constants (GHz): 1.878, 0.754, 0.563

20
CCc1ccnc(B(O)O)n1 C6H9BN2O2
H -0.4877 -1.1305 2.3179
H 0.3872 2.3022 1.5165
O -1.2495 -2.1016 -2.3985
N -0.5980 1.4706 -1.5828
H 1.6240 -1.8488 1.1935
H 1.8663 -1.6613 2.9333
N -0.4111 -0.4632 -0.1986
O -1.4162 -0.2081 -3.7712
H 0.3216 0.3107 2.9327
C -0.0298 0.2973 0.8342
H -1.0141 -2.3214 -1.4915
C 1.6447 -1.1297 2.0100
C 0.3020 -0.4079 2.1135
B -1.1387 -0.7662 -2.5731
C -0.2159 2.2213 -0.5489
C -0.6802 0.1496 -1.3606
H -0.1493 3.2880 -0.7209
C 0.0819 1.6773 0.6901
H -1.2890 0.7442 -3.7166
H 2.4517 -0.4226 1.8210

CCc1ccnc(Br)n1, C6H7BrN2

Harmonic vibrations (cm^-1): 39, 121, 149, 185, 249, 306, 330, 406, 439, 539, 656, 713, 786, 803, 854, 863, 998, 1004, 1005, 1084, 1095, 1113, 1203, 1217, 1263, 1297, 1366, 1382, 1411, 1466, 1490, 1506, 1518, 1590, 1618, 3046, 3057, 3103, 3126, 3138, 3184, 3214
Zero-point energy: 3.343 eV
Entropy at 298.15 K (vibrations below 60 cm^-1 counted as 60): 390.9 J/(mol K)
Rotational constants (GHz): 2.146, 0.658, 0.522

16
CCc1ccnc(Br)n1 C6H7BrN2
H -0.2348 -3.4088 -0.1151
C 0.0801 -2.3941 -0.3193
Br 2.0284 -0.6491 -3.3098
C -0.9810 2.0608 0.4248
H -0.6343 2.3526 -0.5643
H 0.9776 1.6270 1.2074
C 0.0249 1.1138 1.0761
H -0.3268 0.7995 2.0585
C 1.1043 -0.9521 -1.6905
H -1.1068 2.9579 1.0276
H -1.9535 1.5811 0.3197
H -0.7099 -1.5407 1.4940
N 0.7315 -2.2033 -1.4703
C 0.2639 -0.0932 0.2225
C -0.1823 -1.3642 0.5687
N 0.9185 0.1126 -0.9301